Distorted molecules: calculated positions (Å), displacements from the relaxed shape (Å), forces (eV/Å, ±0.009) and work on the way back, half of force times distance (eV); atoms in the order of the SMILES, hydrogens last

F/C=C\C=C\c1ccc(C(F)(F)F)cc1:

23
positions, displacements, forces, work
F -3.48 -0.33 -3.70 0.00 -0.03 0.03 -0.92 2.40 0.56 0.03
C -2.90 -1.47 -3.69 -0.04 0.02 0.06 0.59 -4.12 -2.80 0.14
C -1.83 -1.82 -2.98 0.05 -0.03 -0.08 -2.15 5.74 2.18 0.23
C -1.38 -0.93 -1.88 0.00 -0.05 0.00 1.18 -0.21 0.26 -0.01
C -0.39 -1.26 -0.99 -0.01 -0.04 0.06 -1.34 2.14 -1.10 0.07
C 0.19 -0.32 0.02 0.00 0.05 0.02 -1.34 -1.31 -1.02 0.04
C -0.34 0.95 0.30 -0.05 0.04 0.00 2.68 -0.97 1.05 0.09
C 0.31 1.74 1.27 0.01 0.07 -0.02 -0.96 -0.91 -0.37 0.03
C 1.38 1.19 1.96 0.00 0.02 -0.05 0.55 0.92 1.00 0.02
C 2.03 1.95 3.11 0.04 -0.01 -0.02 -0.38 1.13 -0.95 0.00
F 1.55 1.54 4.28 0.01 -0.02 -0.05 0.29 0.15 0.07 0.00
F 1.73 3.32 3.01 0.02 0.05 -0.02 0.84 -1.93 0.27 0.04
F 3.38 1.79 3.13 0.06 -0.05 -0.02 -1.24 0.45 0.12 0.05
C 1.85 -0.09 1.70 -0.02 0.01 -0.04 0.41 0.62 0.45 0.01
C 1.25 -0.84 0.74 -0.03 0.02 0.00 -0.21 1.69 0.44 -0.02
H -3.32 -2.15 -4.51 -0.07 0.00 0.00 0.60 0.97 1.43 0.02
H -1.47 -2.73 -2.98 -0.03 0.04 0.00 1.72 -4.59 -0.53 0.12
H -1.83 0.08 -1.85 0.01 -0.01 -0.02 0.13 -0.61 0.04 0.00
H 0.10 -2.20 -1.13 0.04 0.00 0.02 0.30 -0.60 0.21 -0.01
H -1.10 1.31 -0.28 0.02 -0.01 -0.03 -1.71 0.89 -0.89 0.01
H -0.15 2.67 1.52 -0.07 0.01 0.01 0.36 0.41 0.12 0.01
H 2.72 -0.46 2.23 0.01 0.03 -0.06 0.00 -0.04 0.11 0.00
H 1.65 -1.76 0.54 -0.01 0.09 0.02 0.59 -2.20 -0.64 0.11

Sum of the work: 0.98 eV. Energy above the relaxed shape: 1.00 eV

C=C[C@@H](OC)O/C=C\[N+](=O)[O-]:

20
positions, displacements, forces, work
C -0.08 0.10 3.00 -0.10 0.06 0.04 2.22 -2.36 -4.85 0.28
C 0.80 -0.02 1.87 -0.02 -0.01 -0.04 0.57 3.28 7.11 0.16
C 0.59 -0.77 0.71 0.06 0.02 0.04 -1.66 -2.06 -3.74 0.15
O -0.71 -1.23 0.65 0.04 0.07 -0.07 -1.07 -2.44 0.98 0.14
C -0.98 -2.34 -0.32 0.04 -0.11 0.01 0.61 5.53 -1.00 0.30
O 0.71 0.04 -0.44 -0.01 0.01 0.07 0.74 1.76 -2.70 0.09
C -0.18 1.11 -0.66 -0.08 0.03 -0.08 1.42 -7.44 10.01 0.57
C -0.14 1.90 -1.59 0.03 -0.04 0.01 -1.36 7.66 -7.97 0.21
N 0.63 1.89 -2.90 0.01 0.01 -0.10 1.67 -10.22 9.34 0.51
O 1.37 0.90 -3.04 -0.03 -0.05 -0.09 -0.06 0.22 -0.32 -0.01
O 0.48 2.72 -3.59 0.04 -0.06 0.02 -1.69 9.51 -7.97 0.40
H -0.96 -0.60 2.95 -0.04 -0.11 -0.02 0.65 1.25 0.60 0.09
H 0.37 0.61 3.81 0.08 -0.01 -0.03 -0.45 0.45 0.97 0.03
H 1.84 0.54 2.01 0.07 0.02 0.12 -2.22 -1.22 -0.70 0.13
H 1.30 -1.61 0.50 0.03 -0.03 -0.01 -0.20 0.83 0.46 0.02
H -1.97 -2.57 -0.20 0.05 0.03 -0.04 -2.24 -0.83 0.70 0.08
H -0.93 -1.78 -1.28 0.02 -0.02 0.02 0.33 -1.08 0.23 -0.02
H -0.34 -3.14 -0.26 -0.03 -0.07 0.02 1.72 -1.81 0.39 -0.04
H -0.76 1.25 0.30 0.01 0.01 0.04 0.11 0.26 -1.63 0.03
H -0.83 2.79 -1.61 0.02 0.02 -0.02 0.93 -1.30 0.09 0.00

Sum of the work: 3.13 eV. Energy above the relaxed shape: 3.04 eV